Enthalpies of homolysis of CN=C(C)c1ccc(N)cc1 (computed, isolated molecules, 298.15 K, machine-learned potential, ±0.5 kcal/mol)

bond: radicals formed; enthalpy of homolysis (kcal/mol)
C-N: [CH3] (methyl radical) + CC(=[N])c1ccc(N)cc1; 72.4
C-C: CN=[C]c1ccc(N)cc1 + [CH3] (methyl radical); 86.1
C-C: C[C]=NC + Nc1cc[c]cc1; 101.8
C-N: CN=C(C)c1cc[c]cc1 + [NH2] (amino radical); 104.8
C-H: [CH2]N=C(C)c1ccc(N)cc1 + [H] (hydrogen atom); 83.0
C-H: [CH2]C(=NC)c1ccc(N)cc1 + [H] (hydrogen atom); 92.1
C-H: CN=C(C)c1[c]cc(N)cc1 + [H] (hydrogen atom); 110.8
C-H: CN=C(C)c1c[c]c(N)cc1 + [H] (hydrogen atom); 112.8
N-H: CN=C(C)c1ccc([NH])cc1 + [H] (hydrogen atom); 89.9